# Proton affinities, computed (isolated molecules, 298.15 K, machine-learned potential, ±0.6 kcal/mol)

## CC(=O)c1ccc2c(C(C)=O)c[nH]c2c1

ion formed                          atom  proton affinity (kcal/mol)
CC(=O)c1ccc2c(C(C)=[OH+])c[nH]c2c1  O     216.7
CC(=O)c1c[nH]c2cc(C(C)=[OH+])ccc12  O     213.0

## CC(=O)c1ccc2c(C(C)C)c[nH]c2c1

ion formed                         atom  proton affinity (kcal/mol)
CC(=[OH+])c1ccc2c(C(C)C)c[nH]c2c1  O     217.9

## CC(=O)c1ccc2c(C3CC3)c[nH]c2c1

ion formed                         atom  proton affinity (kcal/mol)
CC(=[OH+])c1ccc2c(C3CC3)c[nH]c2c1  O     217.8